## Effects of one substituent, calculated (isolated molecules, 298.15 K, machine-learned potential, ±0.5 kcal/mol)

### Bond dissociation enthalpy

| substituent | molecule | product | bond dissociation enthalpy (kcal/mol) |
| --- | --- | --- | --- |
| nitro | O=C(OC[N+](=O)[O-])C(O)[N+](=O)[O-] | O=C(OC[N+](=O)[O-])[C](O)[N+](=O)[O-] + [H] | 88.3 |
| mercapto | O=C(OCS)C(O)[N+](=O)[O-] | O=C(OCS)[C](O)[N+](=O)[O-] + [H] | 89.0 |
| trifluoromethyl | O=C(OCC(F)(F)F)C(O)[N+](=O)[O-] | O=C(OCC(F)(F)F)[C](O)[N+](=O)[O-] + [H] | 89.1 |
| amino | NCOC(=O)C(O)[N+](=O)[O-] | NCOC(=O)[C](O)[N+](=O)[O-] + [H] | 89.9 |
| methylsulfonyl | CS(=O)(=O)COC(=O)C(O)[N+](=O)[O-] | CS(=O)(=O)COC(=O)[C](O)[N+](=O)[O-] + [H] | 90.0 |
| ethyl | CCCOC(=O)C(O)[N+](=O)[O-] | CCCOC(=O)[C](O)[N+](=O)[O-] + [H] | 90.0 |
| dimethylamino | CN(C)COC(=O)C(O)[N+](=O)[O-] | CN(C)COC(=O)[C](O)[N+](=O)[O-] + [H] | 90.2 |
| aminomethyl | NCCOC(=O)C(O)[N+](=O)[O-] | NCCOC(=O)[C](O)[N+](=O)[O-] + [H] | 90.2 |
| isopropyl | CC(C)COC(=O)C(O)[N+](=O)[O-] | CC(C)COC(=O)[C](O)[N+](=O)[O-] + [H] | 90.2 |
| carbamoyl | NC(=O)COC(=O)C(O)[N+](=O)[O-] | NC(=O)COC(=O)[C](O)[N+](=O)[O-] + [H] | 90.3 |
| bromo | O=C(OCBr)C(O)[N+](=O)[O-] | O=C(OCBr)[C](O)[N+](=O)[O-] + [H] | 90.6 |
| tert-butyl | CC(C)(C)COC(=O)C(O)[N+](=O)[O-] | CC(C)(C)COC(=O)[C](O)[N+](=O)[O-] + [H] | 90.7 |
| fluoro | O=C(OCF)C(O)[N+](=O)[O-] | O=C(OCF)[C](O)[N+](=O)[O-] + [H] | 90.8 |
| H | COC(=O)C(O)[N+](=O)[O-] | COC(=O)[C](O)[N+](=O)[O-] + [H] | 90.8 |
| methyl | CCOC(=O)C(O)[N+](=O)[O-] | CCOC(=O)[C](O)[N+](=O)[O-] + [H] | 90.8 |
| formyl | O=CCOC(=O)C(O)[N+](=O)[O-] | O=CCOC(=O)[C](O)[N+](=O)[O-] + [H] | 90.9 |
| hydroxy | O=C(OCO)C(O)[N+](=O)[O-] | O=C(OCO)[C](O)[N+](=O)[O-] + [H] | 90.9 |
| carboxy | O=C(O)COC(=O)C(O)[N+](=O)[O-] | O=C(O)COC(=O)[C](O)[N+](=O)[O-] + [H] | 90.9 |
| ethynyl | C#CCOC(=O)C(O)[N+](=O)[O-] | C#CCOC(=O)[C](O)[N+](=O)[O-] + [H] | 90.9 |
| acetyl | CC(=O)COC(=O)C(O)[N+](=O)[O-] | CC(=O)COC(=O)[C](O)[N+](=O)[O-] + [H] | 90.9 |
| hydroxymethyl | O=C(OCCO)C(O)[N+](=O)[O-] | O=C(OCCO)[C](O)[N+](=O)[O-] + [H] | 91.0 |
| methoxy | COCOC(=O)C(O)[N+](=O)[O-] | COCOC(=O)[C](O)[N+](=O)[O-] + [H] | 91.1 |
| phenyl | O=C(OCc1ccccc1)C(O)[N+](=O)[O-] | O=C(OCc1ccccc1)[C](O)[N+](=O)[O-] + [H] | 91.1 |
| methylthio | CSCOC(=O)C(O)[N+](=O)[O-] | CSCOC(=O)[C](O)[N+](=O)[O-] + [H] | 91.2 |
| acetamido | CC(=O)NCOC(=O)C(O)[N+](=O)[O-] | CC(=O)NCOC(=O)[C](O)[N+](=O)[O-] + [H] | 91.2 |
| vinyl | C=CCOC(=O)C(O)[N+](=O)[O-] | C=CCOC(=O)[C](O)[N+](=O)[O-] + [H] | 91.2 |
| methoxycarbonyl | COC(=O)COC(=O)C(O)[N+](=O)[O-] | COC(=O)COC(=O)[C](O)[N+](=O)[O-] + [H] | 91.2 |
| cyclopropyl | O=C(OCC1CC1)C(O)[N+](=O)[O-] | O=C(OCC1CC1)[C](O)[N+](=O)[O-] + [H] | 91.3 |
| acetoxy | CC(=O)OCOC(=O)C(O)[N+](=O)[O-] | CC(=O)OCOC(=O)[C](O)[N+](=O)[O-] + [H] | 91.5 |
| benzyl | O=C(OCCc1ccccc1)C(O)[N+](=O)[O-] | O=C(OCCc1ccccc1)[C](O)[N+](=O)[O-] + [H] | 91.5 |
| chloro | O=C(OCCl)C(O)[N+](=O)[O-] | O=C(OCCl)[C](O)[N+](=O)[O-] + [H] | 93.3 |
| cyano | N#CCOC(=O)C(O)[N+](=O)[O-] | N#CCOC(=O)[C](O)[N+](=O)[O-] + [H] | 93.5 |

| substituent | molecule | product | bond dissociation enthalpy (kcal/mol) |
| --- | --- | --- | --- |
| formyl | NCCS(=O)(=O)NCC=O | NC[CH]S(=O)(=O)NCC=O + [H] | 98.2 |
| fluoro | NCCS(=O)(=O)NCF | NC[CH]S(=O)(=O)NCF + [H] | 99.2 |
| nitro | NCCS(=O)(=O)NC[N+](=O)[O-] | NC[CH]S(=O)(=O)NC[N+](=O)[O-] + [H] | 99.3 |
| hydroxymethyl | NCCS(=O)(=O)NCCO | NC[CH]S(=O)(=O)NCCO + [H] | 99.6 |
| trifluoromethyl | NCCS(=O)(=O)NCC(F)(F)F | NC[CH]S(=O)(=O)NCC(F)(F)F + [H] | 99.7 |
| methylthio | CSCNS(=O)(=O)CCN | CSCNS(=O)(=O)[CH]CN + [H] | 100.0 |
| mercapto | NCCS(=O)(=O)NCS | NC[CH]S(=O)(=O)NCS + [H] | 100.1 |
| methoxy | COCNS(=O)(=O)CCN | COCNS(=O)(=O)[CH]CN + [H] | 100.3 |
| acetoxy | CC(=O)OCNS(=O)(=O)CCN | CC(=O)OCNS(=O)(=O)[CH]CN + [H] | 100.4 |
| hydroxy | NCCS(=O)(=O)NCO | NC[CH]S(=O)(=O)NCO + [H] | 100.5 |
| dimethylamino | CN(C)CNS(=O)(=O)CCN | CN(C)CNS(=O)(=O)[CH]CN + [H] | 100.6 |
| bromo | NCCS(=O)(=O)NCBr | NC[CH]S(=O)(=O)NCBr + [H] | 100.6 |
| vinyl | C=CCNS(=O)(=O)CCN | C=CCNS(=O)(=O)[CH]CN + [H] | 101.1 |
| amino | NCCS(=O)(=O)NCN | NC[CH]S(=O)(=O)NCN + [H] | 101.1 |
| acetamido | CC(=O)NCNS(=O)(=O)CCN | CC(=O)NCNS(=O)(=O)[CH]CN + [H] | 101.1 |
| acetyl | CC(=O)CNS(=O)(=O)CCN | CC(=O)CNS(=O)(=O)[CH]CN + [H] | 101.2 |
| isopropyl | CC(C)CNS(=O)(=O)CCN | CC(C)CNS(=O)(=O)[CH]CN + [H] | 101.3 |
| H | CNS(=O)(=O)CCN | CNS(=O)(=O)[CH]CN + [H] | 101.3 |
| methoxycarbonyl | COC(=O)CNS(=O)(=O)CCN | COC(=O)CNS(=O)(=O)[CH]CN + [H] | 101.3 |
| phenyl | NCCS(=O)(=O)NCc1ccccc1 | NC[CH]S(=O)(=O)NCc1ccccc1 + [H] | 101.3 |
| tert-butyl | CC(C)(C)CNS(=O)(=O)CCN | CC(C)(C)CNS(=O)(=O)[CH]CN + [H] | 101.3 |
| ethynyl | C#CCNS(=O)(=O)CCN | C#CCNS(=O)(=O)[CH]CN + [H] | 101.3 |
| methyl | CCNS(=O)(=O)CCN | CCNS(=O)(=O)[CH]CN + [H] | 101.3 |
| carboxy | NCCS(=O)(=O)NCC(=O)O | NC[CH]S(=O)(=O)NCC(=O)O + [H] | 101.3 |
| aminomethyl | NCCNS(=O)(=O)CCN | NC[CH]S(=O)(=O)NCCN + [H] | 101.4 |
| cyano | N#CCNS(=O)(=O)CCN | N#CCNS(=O)(=O)[CH]CN + [H] | 101.4 |
| chloro | NCCS(=O)(=O)NCCl | NC[CH]S(=O)(=O)NCCl + [H] | 101.4 |
| benzyl | NCCS(=O)(=O)NCCc1ccccc1 | NC[CH]S(=O)(=O)NCCc1ccccc1 + [H] | 101.5 |
| methylsulfonyl | CS(=O)(=O)CNS(=O)(=O)CCN | CS(=O)(=O)CNS(=O)(=O)[CH]CN + [H] | 101.5 |
| ethyl | CCCNS(=O)(=O)CCN | CCCNS(=O)(=O)[CH]CN + [H] | 101.5 |
| carbamoyl | NCCS(=O)(=O)NCC(N)=O | NC[CH]S(=O)(=O)NCC(N)=O + [H] | 101.6 |
| cyclopropyl | NCCS(=O)(=O)NCC1CC1 | NC[CH]S(=O)(=O)NCC1CC1 + [H] | 101.6 |

### Deprotonation enthalpy

| substituent | molecule | product | deprotonation enthalpy (kcal/mol) |
| --- | --- | --- | --- |
| 4-nitrophenyl | O=C(CC1CCC1)c1ccc([N+](=O)[O-])cc1 | O=C([CH-]C1CCC1)c1ccc([N+](=O)[O-])cc1 | 346.2 |
| chloro | O=C(Cl)CC1CCC1 | O=C(Cl)[CH-]C1CCC1 | 349.1 |
| 4-pyridyl | O=C(CC1CCC1)c1ccncc1 | O=C([CH-]C1CCC1)c1ccncc1 | 351.2 |
| 4-chlorophenyl | O=C(CC1CCC1)c1ccc(Cl)cc1 | O=C([CH-]C1CCC1)c1ccc(Cl)cc1 | 353.9 |
| mercapto | O=C(S)CC1CCC1 | O=C(S)[CH-]C1CCC1 | 356.6 |
| 2-furyl | O=C(CC1CCC1)c1ccco1 | O=C([CH-]C1CCC1)c1ccco1 | 358.0 |
| 4-methylphenyl | Cc1ccc(C(=O)CC2CCC2)cc1 | Cc1ccc(C(=O)[CH-]C2CCC2)cc1 | 359.3 |
| methylthio | CSC(=O)CC1CCC1 | CSC(=O)[CH-]C1CCC1 | 359.5 |
| 4-methoxyphenyl | COc1ccc(C(=O)CC2CCC2)cc1 | COc1ccc(C(=O)[CH-]C2CCC2)cc1 | 360.2 |
| methoxymethyl | COCC(=O)CC1CCC1 | COCC(=O)[CH-]C1CCC1 | 360.7 |
| H | O=CCC1CCC1 | O=C[CH-]C1CCC1 | 362.1 |
| methoxy | COC(=O)CC1CCC1 | COC(=O)[CH-]C1CCC1 | 369.3 |